# Bonds broken and formed, computed (isolated molecules, 298.15 K, bond dissociation enthalpies in kJ/mol, machine-learned potential, ±2 kJ/mol)

CSc1ccc(N)cc1C + CCl -> C + Cc1cc(N)ccc1SCCl; broken H-C in CSc1ccc(N)cc1C 392.0, C-Cl in CCl 349.7; formed H-C in C 438.0, C-Cl in Cc1cc(N)ccc1SCCl 320.0; ΔH 741.7 - 758.0 = -16.3 kJ/mol